# Calculated interaction energies (gas phase, molecules kept rigid in the shapes that they have in contact, zero with the same shapes far apart, ±0.004 eV)

## O=CC/C=C/[SiH3] and methanethiol (CS), O···S

| distance (Å) | energy (eV) |
| --- | --- |
| 3.13 | -0.118 |
| 3.33 | -0.172 |
| 3.53 | -0.185 |
| 3.73 | -0.178 |
| 3.93 | -0.161 |
| 4.23 | -0.132 |
| 4.53 | -0.105 |
| 5.03 | -0.070 |
| 5.53 | -0.046 |
| 6.53 | -0.021 |
| 7.53 | -0.010 |
| 9.53 | -0.003 |

## pentane (CCCCC) and ethylene oxide (C1CO1), C···O

| distance (Å) | energy (eV) |
| --- | --- |
| 2.93 | -0.033 |
| 3.13 | -0.093 |
| 3.33 | -0.106 |
| 3.53 | -0.099 |
| 3.73 | -0.085 |
| 4.03 | -0.064 |
| 4.33 | -0.046 |
| 4.83 | -0.027 |
| 5.33 | -0.016 |
| 6.33 | -0.006 |
| 7.33 | -0.003 |
| 9.33 | -0.001 |

## ammonia (N) and aniline (Nc1ccccc1), N···H

| distance (Å) | energy (eV) |
| --- | --- |
| 1.76 | -0.101 |
| 1.96 | -0.202 |
| 2.16 | -0.225 |
| 2.36 | -0.213 |
| 2.56 | -0.188 |
| 2.86 | -0.147 |
| 3.16 | -0.112 |
| 3.66 | -0.071 |
| 4.16 | -0.046 |
| 5.16 | -0.021 |
| 6.16 | -0.011 |
| 8.16 | -0.004 |

## N[C@@H]1N[C@@H]1CO and methanol (CO), N···H

| distance (Å) | energy (eV) |
| --- | --- |
| 1.51 | -0.170 |
| 1.71 | -0.385 |
| 1.91 | -0.432 |
| 2.11 | -0.406 |
| 2.31 | -0.353 |
| 2.61 | -0.266 |
| 2.91 | -0.192 |
| 3.41 | -0.108 |
| 3.91 | -0.061 |
| 4.91 | -0.023 |
| 5.91 | -0.009 |
| 7.91 | -0.003 |

## trimethylamine (CN(C)C) and c1cnc[nH]1, N···H

| distance (Å) | energy (eV) |
| --- | --- |
| 1.51 | -0.166 |
| 1.71 | -0.366 |
| 1.91 | -0.411 |
| 2.11 | -0.387 |
| 2.31 | -0.339 |
| 2.61 | -0.260 |
| 2.91 | -0.194 |
| 3.41 | -0.119 |
| 3.91 | -0.075 |
| 4.91 | -0.035 |
| 5.91 | -0.018 |
| 7.91 | -0.007 |

## CCC(N)=O and ammonia (N), H···N

| distance (Å) | energy (eV) |
| --- | --- |
| 1.65 | -0.168 |
| 1.85 | -0.338 |
| 2.05 | -0.376 |
| 2.25 | -0.355 |
| 2.45 | -0.311 |
| 2.75 | -0.238 |
| 3.05 | -0.174 |
| 3.55 | -0.101 |
| 4.05 | -0.058 |
| 5.05 | -0.021 |
| 6.05 | -0.007 |
| 8.05 | -0.001 |